# Enthalpies of isomers of C12H16O2Si (calculated, isolated molecules, 298.15 K, from a machine-learned potential, ±0.2 kcal/mol)

isomer,ΔH relative to the lowest isomer listed (kcal/mol)
C=C/C=C(/C(=O)c1ccco1)[Si](C)(C)C,1.2
C=C/C=C(\C(=O)c1ccco1)[Si](C)(C)C,0.0